Tautomers, computed (gas phase, 298.15 K, from a machine-learned potential, ±1.5 kJ/mol):

tautomer A,tautomer B,ΔH (A to B) (kJ/mol),ΔG (A to B) (kJ/mol)
O=CC(O)C(O)CCO,O=C(CO)C(O)CCO,-12.0,-13.7
O=CC(O)C(O)CCO,O=C(CCO)C(O)CO,-13.1,-12.9
O=CC(O)C(O)CCO,OCC=C(O)C(O)CO,34.2,32.2
O=CC(O)C(O)CCO,OC=C(O)C(O)CCO,34.3,32.6
O=CC(O)C(O)CCl,OC=C(O)C(O)CCl,23.9,23.3
O=CC(O)C(O)CCl,O=C(CCl)C(O)CO,-2.6,-3.4
O=CC(O)C(O)CCl,OCC(O)=C(O)CCl,33.9,31.9
O=CC(O)C(O)CCl,OCC(O)C(O)=CCl,35.3,36.0
O=CC(O)C(O)F,OCC(O)=C(O)F,58.9,56.9
O=CC(O)C(O)F,OC=C(O)C(O)F,28.2,26.2
O=CC(O)C(O)F,O=C(F)C(O)CO,-36.3,-38.0
O=CC(O)C(O)F,O=C(CO)C(O)F,1.8,-1.0
O=CC(O)C(O)O,O=C(CO)C(O)O,-4.1,-7.1
O=CC(O)C(O)O,OCC(O)=C(O)O,36.9,31.9
O=CC(O)C(O)O,OC=C(O)C(O)O,25.0,24.0
O=CC(O)C(O)O,O=C(O)C(O)CO,-69.1,-68.6
O=CC(O)C(O)S,OCC(O)C(O)=S,-18.8,-17.8
O=CC(O)C(O)S,O=C(CO)C(O)S,-9.0,-11.2
O=CC(O)C(O)S,O=C(S)C(O)CO,-34.4,-34.6
O=CC(O)C(O)S,OC=C(O)C(O)S,35.7,36.1
CC(=O)OC(O)C(C)O,C=C(O)OC(O)C(C)O,114.0,116.0
CC(=O)OCC(O)CO,C=C(O)OCC(O)CO,119.3,115.5
CC(O)C(O)C=O,CC(=O)C(O)CO,-18.9,-19.7
CC(O)C(O)C=O,CC(O)C(=O)CO,-9.2,-10.9
CC(O)C(O)C=O,C=C(O)C(O)CO,37.0,38.9
CC(O)C(O)C=O,CC(O)C(O)=CO,26.7,25.6
CC(O)C(O)[N+](=O)[O-],CC(O)C(O)=[N+]([O-])O,51.7,47.7
N#CCC(O)C(O)C=O,N#CCC(=O)C(O)CO,-4.4,-5.1
N#CCC(O)C(O)C=O,N#CC=C(O)C(O)CO,16.2,16.3
N#CCC(O)C(O)C=O,N#CCC(O)C(O)=CO,31.2,29.5
N#CCC(O)C(O)C=O,N#CCC(O)C(=O)CO,-1.0,-2.7
NC(=O)CC(O)CO,N=C(O)CC(O)CO,60.7,61.2
NC(=O)CC(O)CO,NC(O)=CC(O)CO,92.4,94.7
O=CC(O)C(O)CF,OCC(O)C(O)=CF,44.8,44.3
O=CC(O)C(O)CF,OCC(O)=C(O)CF,32.4,30.5
O=CC(O)C(O)CF,O=C(CF)C(O)CO,-4.0,-5.1
O=CC(O)C(O)CF,OC=C(O)C(O)CF,23.1,22.6